# Computed bond dissociation enthalpy by substituent (isolated molecules, 298.15 K, ±2 kJ/mol)

substituent     molecule             product                    bond dissociation enthalpy (kJ/mol)
trimethylsilyl  C[Si](C)(C)CCC(=O)O  C[Si](C)(C)CC[C]=O + [OH]  455.9
ethyl           CCCCC(=O)O           CCCC[C]=O + [OH]           457.9
vinyl           C=CCCC(=O)O          C=CCC[C]=O + [OH]          457.6
cyclopropyl     O=C(O)CCC1CC1        O=[C]CCC1CC1 + [OH]        457.9
4-pyridyl       O=C(O)CCc1ccncc1     O=[C]CCc1ccncc1 + [OH]     458.7
4-methylphenyl  Cc1ccc(CCC(=O)O)cc1  Cc1ccc(CC[C]=O)cc1 + [OH]  457.1
2-furyl         O=C(O)CCc1ccco1      O=[C]CCc1ccco1 + [OH]      457.4
dihydroxyboryl  O=C(O)CCB(O)O        O=[C]CCB(O)O + [OH]        458.1
cyclobutyl      O=C(O)CCC1CCC1       O=[C]CCC1CCC1 + [OH]       457.6
methylsulfinyl  CS(=O)CCC(=O)O       CS(=O)CC[C]=O + [OH]       458.7
silyl           O=C(O)CC[SiH3]       O=[C]CC[SiH3] + [OH]       456.8
mercapto        O=C(O)CCS            O=[C]CCS + [OH]            460.7